One bond to hydrogen stretched or pressed: computed positions (Å) and forces (eV/Å, ±0.009); atoms in the order of the SMILES, hydrogens last

molecule,bond,relaxed length (Å),length (Å),"force on H, away from its neighbour (eV/Å)",energy above the relaxed shape (eV)
C=C/C=C(\CC(C)=O)C(=O)COC,C1–H14,1.081,1.405,-4.830,1.056
CC(=O)C/C=C(\O)COc1ccccc1,C8–H24,1.093,1.420,-4.311,0.964
C=C/C=C(/C(=O)C(F)F)C(C)(C)C,C12–H23,1.089,0.957,6.443,0.369
C=CO[C@@H](/C=C\c1ccc(Cl)cc1)C(F)F,C4–H20,1.092,1.202,-2.622,0.160

## C=C/C=C(\CC(C)=O)C(=O)COC

{"atoms": ["C", "C", "C", "C", "C", "C", "C", "O", "C", "O", "C", "O", "C", "H", "H", "H", "H", "H", "H", "H", "H", "H", "H", "H", "H", "H", "H"],
 "positions": [[-3.746, -0.809, -0.605], [-2.702, -0.316, 0.077], [-1.474, 0.073, -0.584], [-0.371, 0.579, 0.007], [-0.201, 0.83, 1.473], [0.95, 0.016, 2.047], [1.663, 0.614, 3.225], [1.257, -1.057, 1.575], [0.81, 0.971, -0.796], [1.725, 1.58, -0.268], [0.896, 0.651, -2.287], [0.581, -0.677, -2.621], [1.495, -1.594, -2.038], [-4.932, -1.187, 0.046], [-3.701, -0.932, -1.679], [-2.777, -0.21, 1.151], [-1.453, -0.076, -1.656], [-1.094, 0.56, 2.037], [-0.007, 1.887, 1.656], [0.948, 0.975, 3.964], [2.334, -0.115, 3.67], [2.234, 1.474, 2.872], [0.196, 1.288, -2.829], [1.914, 0.909, -2.591], [1.227, -2.579, -2.407], [2.519, -1.358, -2.341], [1.432, -1.584, -0.948]],
 "forces": [[-3.485, -1.091, 2.049], [-0.33, -0.093, 0.265], [0.028, -0.001, -0.109], [-0.059, -0.013, 0.032], [-0.011, -0.019, -0.015], [0.027, -0.051, -0.014], [0.015, -0.012, 0.006], [-0.012, 0.039, 0.013], [-0.001, 0.002, -0.02], [0.007, 0.008, 0.011], [0.001, -0.01, -0.006], [-0.001, 0.013, -0.003], [-0.011, -0.003, -0.019], [4.076, 1.294, -2.245], [-0.266, -0.099, 0.038], [0.023, 0.004, -0.014], [0.007, -0.001, 0.005], [-0.001, 0.005, 0.001], [0.001, 0.019, 0.002], [-0.004, 0.007, 0.006], [-0.008, 0.005, -0.008], [-0.003, 0.004, 0.003], [0.002, -0.002, 0.003], [-0.001, -0.002, -0.002], [0.001, -0.005, 0.006], [0.007, 0.0, 0.0], [0.002, 0.001, 0.014]]}

## CC(=O)C/C=C(\O)COc1ccccc1

{"atoms": ["C", "C", "O", "C", "C", "C", "O", "C", "O", "C", "C", "C", "C", "C", "C", "H", "H", "H", "H", "H", "H", "H", "H", "H", "H", "H", "H", "H", "H"],
 "positions": [[-1.768, 2.893, -0.315], [-2.269, 1.876, 0.665], [-2.226, 2.063, 1.869], [-2.779, 0.559, 0.124], [-1.66, -0.451, 0.191], [-1.155, -0.895, 1.347], [-1.545, -0.502, 2.584], [-0.084, -1.942, 1.453], [0.467, -2.316, 0.209], [1.402, -1.49, -0.345], [1.795, -0.267, 0.192], [2.772, 0.482, -0.464], [3.347, 0.031, -1.643], [2.938, -1.19, -2.175], [1.972, -1.948, -1.533], [-2.59, 3.213, -0.956], [-1.016, 2.434, -0.959], [-1.346, 3.747, 0.205], [-3.621, 0.248, 0.746], [-3.123, 0.667, -0.902], [-1.24, -0.837, -0.724], [-1.994, 0.36, 2.53], [-0.514, -2.85, 1.875], [0.924, -1.492, 2.346], [1.349, 0.118, 1.096], [3.075, 1.429, -0.041], [4.102, 0.62, -2.143], [3.376, -1.555, -3.093], [1.647, -2.9, -1.929]],
 "forces": [[0.003, 0.01, -0.01], [-0.005, 0.012, 0.013], [0.0, 0.0, -0.002], [-0.046, -0.03, -0.009], [0.039, -0.036, -0.053], [0.357, 0.104, 0.326], [-0.052, 0.018, -0.056], [2.513, 1.006, 1.826], [-0.027, 0.167, 0.561], [0.073, 0.079, -0.083], [-0.019, 0.033, 0.007], [0.01, -0.021, -0.03], [-0.027, -0.016, 0.023], [0.005, 0.017, -0.001], [-0.021, -0.008, 0.022], [0.006, 0.002, 0.002], [0.001, -0.006, -0.002], [0.0, -0.003, -0.002], [0.012, 0.001, -0.006], [0.01, 0.0, 0.017], [-0.004, 0.021, 0.007], [-0.004, -0.027, -0.001], [0.241, 0.084, 0.165], [-3.099, -1.406, -2.648], [0.005, -0.012, -0.05], [0.003, 0.011, 0.003], [0.012, 0.009, -0.008], [0.003, -0.012, -0.013], [0.006, -0.001, 0.0]]}

## C=C/C=C(/C(=O)C(F)F)C(C)(C)C

{"atoms": ["C", "C", "C", "C", "C", "O", "C", "F", "F", "C", "C", "C", "C", "H", "H", "H", "H", "H", "H", "H", "H", "H", "H", "H", "H", "H", "H"],
 "positions": [[1.728, 1.45, 2.879], [1.128, 1.24, 1.7], [0.808, -0.101, 1.236], [0.214, -0.478, 0.085], [0.213, -1.948, -0.175], [0.738, -2.454, -1.142], [-0.538, -2.881, 0.783], [-1.804, -2.425, 0.94], [0.04, -2.911, 2.009], [-0.367, 0.437, -0.998], [0.751, 1.231, -1.681], [-1.102, -0.367, -2.077], [-1.406, 1.375, -0.368], [1.972, 2.446, 3.216], [1.984, 0.624, 3.531], [0.896, 2.088, 1.075], [1.14, -0.885, 1.907], [-0.564, -3.89, 0.379], [0.328, 1.873, -2.456], [1.297, 1.86, -0.98], [1.464, 0.551, -2.148], [-1.586, 0.33, -2.762], [-0.506, -0.92, -2.582], [-1.877, -0.999, -1.642], [-2.216, 0.796, 0.075], [-1.829, 2.016, -1.144], [-0.99, 2.014, 0.406]],
 "forces": [[0.001, -0.035, 0.017], [-0.006, -0.017, -0.002], [0.019, 0.017, 0.027], [-0.012, -0.02, -0.031], [-0.001, 0.021, 0.016], [-0.015, 0.018, -0.043], [0.009, 0.016, 0.031], [0.001, 0.002, 0.007], [-0.008, -0.004, -0.02], [-0.085, 0.07, 0.045], [-0.01, -0.007, -0.015], [-3.824, 3.521, 3.226], [0.024, 0.053, -0.002], [0.006, 0.013, 0.006], [-0.01, 0.018, -0.018], [0.003, 0.012, 0.0], [-0.004, -0.001, -0.01], [-0.003, -0.024, -0.004], [0.007, -0.012, 0.012], [-0.002, -0.004, -0.006], [-0.001, 0.01, -0.002], [-0.058, 0.04, 0.058], [4.045, -3.725, -3.358], [-0.07, 0.069, 0.049], [-0.003, -0.004, 0.004], [0.013, -0.02, 0.019], [-0.013, -0.006, -0.005]]}

## C=CO[C@@H](/C=C\c1ccc(Cl)cc1)C(F)F

{"atoms": ["C", "C", "O", "C", "C", "C", "C", "C", "C", "C", "Cl", "C", "C", "C", "F", "F", "H", "H", "H", "H", "H", "H", "H", "H", "H", "H", "H"],
 "positions": [[2.256, -1.303, 0.515], [2.911, -0.26, 1.021], [2.48, 1.026, 1.14], [1.178, 1.314, 0.649], [0.144, 0.916, 1.656], [-0.934, 0.156, 1.437], [-1.369, -0.418, 0.153], [-1.797, -1.749, 0.121], [-2.187, -2.351, -1.066], [-2.166, -1.606, -2.239], [-2.652, -2.346, -3.725], [-1.773, -0.274, -2.234], [-1.38, 0.315, -1.038], [1.203, 2.813, 0.418], [2.047, 3.108, -0.595], [-0.034, 3.235, 0.043], [1.246, -1.26, 0.139], [2.769, -2.25, 0.48], [3.917, -0.342, 1.403], [1.006, 0.782, -0.415], [0.355, 1.24, 2.668], [-1.534, -0.118, 2.297], [-1.811, -2.324, 1.037], [-2.506, -3.381, -1.088], [-1.784, 0.293, -3.151], [-1.111, 1.361, -1.027], [1.511, 3.371, 1.301]],
 "forces": [[-0.027, -0.011, -0.021], [0.008, 0.011, 0.014], [-0.14, -0.016, -0.105], [-0.211, -1.055, -2.02], [0.021, -0.037, -0.109], [-0.059, -0.033, 0.02], [0.015, 0.029, -0.006], [-0.021, -0.018, -0.026], [0.008, 0.034, 0.0], [0.015, 0.01, 0.013], [-0.005, -0.003, -0.005], [-0.008, -0.03, 0.036], [-0.024, -0.014, -0.003], [-0.052, -0.076, -0.172], [0.013, 0.022, 0.027], [0.019, 0.0, 0.022], [0.02, -0.007, 0.019], [0.006, -0.002, 0.004], [0.004, 0.0, 0.006], [0.385, 1.186, 2.307], [0.019, 0.002, 0.001], [0.017, 0.009, -0.014], [0.003, -0.003, 0.017], [-0.005, -0.02, -0.001], [-0.002, 0.02, -0.027], [-0.006, 0.0, 0.002], [0.006, 0.004, 0.022]]}